Reaction enthalpies from bond strengths, computed (gas phase, 298.15 K, bond dissociation enthalpies in kcal/mol, ±0.6 kcal/mol):

CC#CCSSCc1ccc([N+](=O)[O-])cc1 + methane (C) → CSCc1ccc([N+](=O)[O-])cc1 + CC#CCS; broken S-S in CC#CCSSCc1ccc([N+](=O)[O-])cc1 69.6, C-H in methane (C) 104.7; formed S-C in CSCc1ccc([N+](=O)[O-])cc1 75.3, S-H in CC#CCS 87.5; ΔH 174.3 - 162.8 = 11.5 kcal/mol